Tautomers (calculated, gas phase, 298.15 K, ±1.9 kJ/mol)

tautomer A: tautomer B; ΔH (A to B) (kJ/mol); ΔG (A to B) (kJ/mol); B at equilibrium (%)
O=C(O)C1CC(O)OC1=O: O=C(O)C1=C(O)OC(O)C1; 40.8; 40.4; <1
O=C(O)C1CC(O)OC1=O: O=C1OC(O)CC1=C(O)O; 41.5; 41.2; <1
O=C(O)C1CC(S)OC1=O: O=C(O)C1=C(O)OC(S)C1; 37.6; 37.9; <1
O=C(O)C1CC(S)OC1=O: O=C1OC(S)CC1=C(O)O; 38.7; 39.4; <1
O=C(O)C1CC([N+](=O)[O-])OC1=O: O=C(O)C1=C(O)OC([N+](=O)[O-])C1; 38.4; 41.2; <1
O=C(O)C1CC([N+](=O)[O-])OC1=O: O=C(O)C1CC(=[N+]([O-])O)OC1=O; 75.1; 75.6; <1
O=C(O)C1CC([N+](=O)[O-])OC1=O: O=C1OC(=[N+]([O-])O)CC1=C(O)O; 97.3; 99.4; <1
O=C(O)C1CC([N+](=O)[O-])OC1=O: O=C(O)c1cc([NH+]([O-])O)oc1O; 155.6; 156.2; <1
O=C(O)C1CC(c2ccccc2)OC1=O: O=C(O)C1=C(O)OC(c2ccccc2)C1; 39.4; 39.9; <1
O=C(O)C1CC(c2ccccc2)OC1=O: O=C1OC(c2ccccc2)CC1=C(O)O; 41.1; 42.7; <1
O=C1CCC(C(=O)O)O1: O=C(O)C1CC=C(O)O1; 102.7; 102.8; <1
O=C1CCC(C(=O)O)O1: O=C1CCC(=C(O)O)O1; 99.2; 93.7; <1
O=C1CCC(C2CC2)O1: OC1=CCC(C2CC2)O1; 103.0; 101.1; <1
O=C1CCC(Cc2ccccc2)O1: OC1=CCC(Cc2ccccc2)O1; 107.0; 102.8; <1
O=C1CCC(Cl)O1: OC1=CCC(Cl)O1; 105.4; 104.5; <1